Computed electron affinities of radicals (isolated molecules, 298.15 K, ±3 kJ/mol)

radical: anion | electron affinity (kJ/mol)
[CH2]C(=O)Nc1ccc2nc(OC(C)=O)[nH]c2c1: [CH2-]C(=O)Nc1ccc2nc(OC(C)=O)[nH]c2c1 | 187.1
[CH2]C(=O)Nc1ccc2nc([N+](=O)[O-])[nH]c2c1: [CH2-]C(=O)Nc1ccc2nc([N+](=O)[O-])[nH]c2c1 | 231.9
[CH2]C(=O)Nc1nc2ccc(C)cc2[nH]1: [CH2-]C(=O)Nc1nc2ccc(C)cc2[nH]1 | 239.7
[CH2]C(=O)Nc1nc2ccc(C(C)C)cc2[nH]1: [CH2-]C(=O)Nc1nc2ccc(C(C)C)cc2[nH]1 | 241.5
[CH2]C(=O)Nc1nc2ccc(C3CC3)cc2[nH]1: [CH2-]C(=O)Nc1nc2ccc(C3CC3)cc2[nH]1 | 241.5
CC(=O)[N]c1ccc2nc(OC(C)=O)[nH]c2c1: CC(=O)[N-]c1ccc2nc(OC(C)=O)[nH]c2c1 | 253.6
[CH2]C(=O)Nc1nc2ccc(C(F)(F)F)cc2[nH]1: [CH2-]C(=O)Nc1nc2ccc(C(F)(F)F)cc2[nH]1 | 268.2
[CH2]C(=O)Oc1nc2ccc(NC(C)=O)cc2[nH]1: [CH2-]C(=O)Oc1nc2ccc(NC(C)=O)cc2[nH]1 | 271.1
CC(=O)[N]c1nc2ccc(C3CC3)cc2[nH]1: CC(=O)[N-]c1nc2ccc(C3CC3)cc2[nH]1 | 295.7
CC(=O)[N]c1nc2ccc(C)cc2[nH]1: CC(=O)[N-]c1nc2ccc(C)cc2[nH]1 | 296.1
CC(=O)NC1=Nc2ccc(C3CC3)cc2[N]1: CC(=O)Nc1nc2ccc(C3CC3)cc2[n-]1 | 298.4
CC(=O)[N]c1nc2ccc(C(C)C)cc2[nH]1: CC(=O)[N-]c1nc2ccc(C(C)C)cc2[nH]1 | 298.7
CC(=O)NC1=Nc2ccc(C)cc2[N]1: CC(=O)Nc1nc2ccc(C)cc2[n-]1 | 299.9
CC(=O)NC1=Nc2ccc(C(C)C)cc2[N]1: CC(=O)Nc1nc2ccc(C(C)C)cc2[n-]1 | 303.3
CC(=O)[N]c1ccc2nc([N+](=O)[O-])[nH]c2c1: CC(=O)[N-]c1ccc2nc([N+](=O)[O-])[nH]c2c1 | 312.4
CC(=O)Nc1ccc2c(c1)[N]C(OC(C)=O)=N2: CC(=O)Nc1ccc2nc(OC(C)=O)[n-]c2c1 | 328.3
CC(=O)[N]c1nc2ccc(C(F)(F)F)cc2[nH]1: CC(=O)[N-]c1nc2ccc(C(F)(F)F)cc2[nH]1 | 343.2
CC(=O)NC1=Nc2ccc(C(F)(F)F)cc2[N]1: CC(=O)Nc1nc2ccc(C(F)(F)F)cc2[n-]1 | 352.2
CC(=O)Nc1ccc2c(c1)[N]C([N+](=O)[O-])=N2: CC(=O)Nc1ccc2nc([N+](=O)[O-])[n-]c2c1 | 370.3